## Vibrations (calculated, gas phase, harmonic)

### CC(=O)N[C@@H]1CCN=N1, C5H9N3O

Harmonic vibrations (cm^-1): 47, 88, 112, 133, 199, 296, 367, 438, 455, 536, 628, 684, 759, 777, 846, 859, 912, 941, 964, 1009, 1036, 1060, 1088, 1148, 1210, 1246, 1263, 1293, 1316, 1330, 1391, 1406, 1469, 1479, 1496, 1500, 1553, 1614, 1756, 3058, 3084, 3090, 3109, 3137, 3138, 3159, 3161, 3655
Zero-point energy: 93.3 kcal/mol
Entropy at 298.15 K (vibrations below 60 cm^-1 counted as 60): 388.0 J/(mol K)
Rotational constants (GHz): 3.418, 1.219, 1.159

### CC(C)[C@@H]1CCN=N1, C6H12N2

Harmonic vibrations (cm^-1): 84, 107, 190, 228, 247, 298, 332, 408, 441, 519, 634, 802, 846, 871, 907, 914, 934, 964, 989, 1000, 1013, 1086, 1138, 1168, 1199, 1218, 1233, 1280, 1290, 1317, 1340, 1355, 1397, 1406, 1423, 1484, 1496, 1498, 1504, 1511, 1522, 1599, 3005, 3021, 3029, 3034, 3058, 3060, 3100, 3105, 3116, 3126, 3136, 3139
Zero-point energy: 111.7 kcal/mol
Entropy at 298.15 K (vibrations below 60 cm^-1 counted as 60): 370.7 J/(mol K)
Rotational constants (GHz): 3.995, 1.493, 1.154

### CO[C@@H]1CCN=N1, C4H8N2O

Harmonic vibrations (cm^-1): 81, 119, 186, 272, 329, 449, 569, 644, 803, 838, 896, 916, 971, 1009, 1052, 1096, 1175, 1185, 1190, 1234, 1254, 1298, 1313, 1325, 1400, 1481, 1486, 1498, 1505, 1523, 1606, 2989, 3016, 3069, 3089, 3098, 3133, 3155, 3156
Zero-point energy: 79.2 kcal/mol
Entropy at 298.15 K (vibrations below 60 cm^-1 counted as 60): 343.1 J/(mol K)
Rotational constants (GHz): 6.507, 1.998, 1.637

### COC[C@@H]1CCN=N1, C5H10N2O

Harmonic vibrations (cm^-1): 76, 96, 117, 194, 229, 307, 348, 441, 602, 759, 790, 833, 859, 909, 927, 976, 1017, 1030, 1091, 1118, 1168, 1175, 1189, 1233, 1244, 1255, 1304, 1324, 1326, 1368, 1416, 1476, 1481, 1501, 1503, 1508, 1523, 1609, 2986, 2999, 3031, 3057, 3078, 3081, 3093, 3129, 3145, 3146
Zero-point energy: 97.3 kcal/mol
Entropy at 298.15 K (vibrations below 60 cm^-1 counted as 60): 371.1 J/(mol K)
Rotational constants (GHz): 3.825, 1.452, 1.431

### COc1ccc([C@@H]2CCN=N2)cc1, C10H12N2O

Harmonic vibrations (cm^-1): 30, 67, 73, 110, 176, 210, 236, 273, 339, 381, 413, 432, 484, 548, 592, 617, 647, 738, 779, 809, 823, 838, 847, 867, 911, 934, 947, 976, 981, 1013, 1031, 1083, 1090, 1127, 1175, 1183, 1196, 1214, 1217, 1235, 1271, 1283, 1298, 1316, 1336, 1340, 1384, 1456, 1480, 1484, 1505, 1507, 1518, 1558, 1595, 1632, 1668, 3022, 3042, 3060, 3073, 3090, 3127, 3140, 3158, 3174, 3176, 3207, 3222
Zero-point energy: 129.7 kcal/mol
Entropy at 298.15 K (vibrations below 60 cm^-1 counted as 60): 442.9 J/(mol K)
Rotational constants (GHz): 2.921, 0.361, 0.346

### CP(C)[C@@H]1CCN=N1, C5H11N2P

Harmonic vibrations (cm^-1): 66, 107, 165, 186, 196, 231, 246, 318, 322, 482, 643, 697, 729, 743, 827, 834, 845, 885, 900, 905, 942, 969, 975, 1043, 1070, 1140, 1230, 1243, 1265, 1316, 1317, 1320, 1332, 1464, 1471, 1478, 1481, 1490, 1513, 1590, 3031, 3039, 3068, 3073, 3084, 3116, 3122, 3122, 3124, 3132, 3138
Zero-point energy: 100.1 kcal/mol
Entropy at 298.15 K (vibrations below 60 cm^-1 counted as 60): 391.5 J/(mol K)
Rotational constants (GHz): 3.027, 1.304, 1.253